Enthalpies of isomers of C3H3ClN2O, calculated (isolated molecules, 298.15 K, ±0.3 kcal/mol)

isomer	relative enthalpy (kcal/mol)
Oc1nc(Cl)c[nH]1	0.0
Oc1c[nH]c(Cl)n1	3.3
Nc1nc(Cl)co1	7.4
Nc1coc(Cl)n1	13.3
Oc1cc(Cl)[nH]n1	14.4
Oc1cc(Cl)n[nH]1	16.8
Nc1cc(Cl)no1	32.6
Nc1cc(Cl)on1	33.9
[N-]=[N+]=CC(=O)CCl	35.0
C#CNC(=O)NCl	58.6
N#CC[C@@H](Cl)N=O	61.8
N#C[C@@H](CCl)N=O	65.2